Acidities (computed, isolated molecules, 298.15 K, ±0.02 eV)

CC(CCN)CC1CC1:

| ion formed | atom | deprotonation enthalpy (eV) |
| --- | --- | --- |
| CC(CC[NH-])CC1CC1 | N | 17.064 |

C=CN1CCNC1:

| ion formed | atom | deprotonation enthalpy (eV) |
| --- | --- | --- |
| C=CN1CC[N-]C1 | N | 16.497 |

CSC1CCN(S)C1:

| ion formed | atom | deprotonation enthalpy (eV) |
| --- | --- | --- |
| CSC1CCN([S-])C1 | S | 15.127 |

CSc1cccnc1S:

| ion formed | atom | deprotonation enthalpy (eV) |
| --- | --- | --- |
| CSc1cccnc1[S-] | S | 14.626 |

CS(=O)CCCF:

| ion formed | atom | deprotonation enthalpy (eV) |
| --- | --- | --- |
| CS(=O)[CH-]CCF | C | 16.073 |
| [CH2-]S(=O)CCCF | C | 16.078 |

CC(CF)=NO:

| ion formed | atom | deprotonation enthalpy (eV) |
| --- | --- | --- |
| CC(CF)=N[O-] | O | 15.452 |

C#CCCCCC=O:

| ion formed | atom | deprotonation enthalpy (eV) |
| --- | --- | --- |
| C#CCCC[CH-]C=O | C | 15.638 |
| [C-]#CCCCCC=O | C | 16.244 |